Calculated binding of pairs of molecules (isolated molecules, best geometry found, against the relaxed molecules far apart, ±0.1 kcal/mol)

pair,interaction energy (kcal/mol),closest contact
C=CC(=C)C#N with ethane (CC),-2.0,C···H 2.87 Å
CO[C@@H](O)CF with fluoromethane (CF),-4.7,H···F 1.98 Å